**Reaction thermochemistry, calculated (isolated molecules, 298.15 K, machine-learned potential, ±3 kJ/mol)**

reaction: type | reaction enthalpy (kJ/mol)
- C=CCC(O)CC(=O)O + [H][H] → CCCC(O)CC(=O)O: hydrogenation of the C=C bond | -127
- C=CCC(O)CC(=O)O + Cl → CC(Cl)CC(O)CC(=O)O: addition of hydrogen chloride to the C=C bond | -75
- C=CCC(O)CC(=O)O + Cl → O=C(O)CC(O)CCCCl: addition of hydrogen chloride to the C=C bond | -65
- C=CCC(O)CC(=O)O + C=CC=C → O=C(O)CC(O)CC1CC=CCC1: Diels-Alder reaction with 1,3-butadiene | -160
- C=CCC(O)CC(=O)O + ClCl → C=CCC(O)(Cl)CC(=O)O + Cl: chlorination of a saturated carbon | -146
- C=CCC(O)CC(=O)O → C=CC=CCC(=O)O + O: loss of water | 38
- C=CCC(O)CC(=O)O + O → O=C(O)CC(O)CCCO: addition of water to the C=C bond | -33
- C=CCC(O)CC(=O)O + C → C=CCC(C)O + CC(=O)O: exchange of groups with methane | 13